# Calculated bond strengths of NCC(=O)c1ccccc1 (gas phase, 298.15 K, from a machine-learned potential, ±2 kJ/mol)

bond	radicals formed	bond dissociation enthalpy (kJ/mol)
C-N	amino radical ([NH2]) + [CH2]C(=O)c1ccccc1	338
C-C	[CH2]N + O=[C]c1ccccc1	324
C-C	NC[C]=O + phenyl radical ([c]1ccccc1)	408
N-H	[NH]CC(=O)c1ccccc1 + hydrogen atom ([H])	419
C-H	N[CH]C(=O)c1ccccc1 + hydrogen atom ([H])	317
C-H	NCC(=O)c1[c]cccc1 + hydrogen atom ([H])	467
C-H	NCC(=O)c1c[c]ccc1 + hydrogen atom ([H])	472
C-H	NCC(=O)c1cc[c]cc1 + hydrogen atom ([H])	472